## Bond lengths and angles (computed, gas phase, atoms numbered as in the SMILES, hydrogens last)

### CC/C=C(/S)C1CC1

bond: length (Å)
- C1-C2: 1.527
- C2-C3: 1.497
- C3=C4: 1.340
- C4-S5: 1.773
- C4-C6: 1.486
- C6-C7: 1.502
- C7-C8: 1.502
- C8-C6: 1.508

angle: value (degrees)
- C1-C2-C3: 112.1
- C2-C3-C4: 126.6
- C3-C4-S5: 117.7
- C3-C4-C6: 126.2
- S5-C4-C6: 115.9
- C4-C6-C7: 121.2
- C4-C6-C8: 119.0
- C7-C6-C8: 59.8
- C6-C7-C8: 60.3
- C7-C8-C6: 59.9

### CO[C@@H]1[C@@](S)(CO)CC[C@H]2[C@H](Cl)CSC[C@@]12B(O)O

bond: length (Å)
- C1-O2: 1.419
- O2-C3: 1.419
- C3-C4: 1.536
- C4-S5: 1.827
- C4-C6: 1.532
- C6-O7: 1.422
- C4-C8: 1.528
- C8-C9: 1.522
- C9-C10: 1.531
- C10-C11: 1.534
- C11-Cl12: 1.810
- C11-C13: 1.515
- C13-S14: 1.800
- S14-C15: 1.805
- C15-C16: 1.543
- C16-B17: 1.606
- B17-O18: 1.370
- B17-O19: 1.368
- C16-C3: 1.542
- C16-C10: 1.557

angle: value (degrees)
- C1-O2-C3: 113.9
- O2-C3-C4: 109.6
- O2-C3-C16: 110.6
- C4-C3-C16: 113.4
- C3-C4-S5: 111.0
- C3-C4-C6: 110.5
- C3-C4-C8: 110.3
- S5-C4-C6: 106.6
- S5-C4-C8: 107.6
- C6-C4-C8: 110.7
- C4-C6-O7: 112.9
- C4-C8-C9: 113.0
- C8-C9-C10: 112.1
- C9-C10-C11: 111.9

### CS(=O)(=O)[C@@H]1CO[C@@H](C(=O)O)C1

bond: length (Å)
- C1-S2: 1.767
- S2=O3: 1.435
- S2=O4: 1.434
- S2-C5: 1.788
- C5-C6: 1.526
- C6-O7: 1.423
- O7-C8: 1.406
- C8-C9: 1.518
- C9=O10: 1.199
- C9-O11: 1.347
- C8-C12: 1.549
- C12-C5: 1.534

angle: value (degrees)
- C1-S2-O3: 107.9
- C1-S2-O4: 108.0
- C1-S2-C5: 105.4
- O3-S2-O4: 120.2
- O3-S2-C5: 107.5
- O4-S2-C5: 107.0
- S2-C5-C6: 112.5
- S2-C5-C12: 113.0
- C6-C5-C12: 104.0
- C5-C6-O7: 104.3
- C6-O7-C8: 107.3
- O7-C8-C9: 111.1
- O7-C8-C12: 106.7
- C9-C8-C12: 110.1

### CS(=O)(=O)[C@@H]1CO[C@H](C(=O)O)C1

bond: length (Å)
- C1-S2: 1.764
- S2=O3: 1.435
- S2=O4: 1.435
- S2-C5: 1.790
- C5-C6: 1.526
- C6-O7: 1.419
- O7-C8: 1.409
- C8-C9: 1.510
- C9=O10: 1.199
- C9-O11: 1.345
- C8-C12: 1.549
- C12-C5: 1.535

angle: value (degrees)
- C1-S2-O3: 108.2
- C1-S2-O4: 108.3
- C1-S2-C5: 105.8
- O3-S2-O4: 120.1
- O3-S2-C5: 106.5
- O4-S2-C5: 107.1
- S2-C5-C6: 112.4
- S2-C5-C12: 113.3
- C6-C5-C12: 103.7
- C5-C6-O7: 104.5
- C6-O7-C8: 106.0
- O7-C8-C9: 109.2
- O7-C8-C12: 106.4
- C9-C8-C12: 111.0

### CC(=O)N[C@@H]1C[C@H]1C(F)F

bond: length (Å)
- C1-C2: 1.508
- C2=O3: 1.217
- C2-N4: 1.366
- N4-C5: 1.426
- C5-C6: 1.501
- C6-C7: 1.500
- C7-C8: 1.489
- C8-F9: 1.361
- C8-F10: 1.363
- C7-C5: 1.494

angle: value (degrees)
- C1-C2-O3: 122.4
- C1-C2-N4: 115.6
- O3-C2-N4: 122.0
- C2-N4-C5: 120.6
- N4-C5-C6: 118.8
- N4-C5-C7: 117.0
- C6-C5-C7: 60.1
- C5-C6-C7: 59.7
- C6-C7-C8: 120.9
- C6-C7-C5: 60.2
- C8-C7-C5: 118.7
- C7-C8-F9: 110.2
- C7-C8-F10: 110.6
- F9-C8-F10: 106.7

### C=CC[C@@H](F)CN(C)C

bond: length (Å)
- C1=C2: 1.332
- C2-C3: 1.498
- C3-C4: 1.517
- C4-F5: 1.400
- C4-C6: 1.517
- C6-N7: 1.453
- N7-C8: 1.455
- N7-C9: 1.452

angle: value (degrees)
- C1-C2-C3: 124.1
- C2-C3-C4: 111.4
- C3-C4-F5: 108.3
- C3-C4-C6: 114.1
- F5-C4-C6: 110.0
- C4-C6-N7: 114.8
- C6-N7-C8: 112.0
- C6-N7-C9: 109.8
- C8-N7-C9: 109.7